**Calculated tautomeric equilibria (gas phase, 298.15 K, ±3 kJ/mol)**

| tautomer A | tautomer B | ΔH (A to B) (kJ/mol) | ΔG (A to B) (kJ/mol) | B at equilibrium (%) |
| --- | --- | --- | --- | --- |
| NC(C(=O)NCF)C(F)(F)F | NC(=C(O)NCF)C(F)(F)F | 65.4 | 66.6 | <1 |
| NC(C(=O)NCF)C(F)(F)F | N=C(C(O)NCF)C(F)(F)F | 97.1 | 99.6 | <1 |
| NC(C(=O)NCF)C(F)(F)F | NC(C(O)=NCF)C(F)(F)F | 56.0 | 56.1 | <1 |
| NC(C(=O)NCO)[N+](=O)[O-] | NC(C(O)=NCO)=[N+]([O-])O | 71.6 | 74.2 | <1 |
| NC(C(=O)NCO)[N+](=O)[O-] | NC(=C(O)NCO)[N+](=O)[O-] | 35.2 | 37.5 | <1 |
| NC(C(=O)NCO)[N+](=O)[O-] | N=C(C(O)NCO)[N+](=O)[O-] | 116.3 | 118.8 | <1 |
| NC(C(=O)NCO)[N+](=O)[O-] | NC(C(O)=NCO)[N+](=O)[O-] | 58.9 | 59.1 | <1 |
| NC(C(=O)NCOC(F)(F)F)C1CO1 | NC(C(O)=NCOC(F)(F)F)C1CO1 | 54.6 | 54.7 | <1 |
| NC(C(=O)NCOC(F)(F)F)C1CO1 | NC(=C(O)NCOC(F)(F)F)C1CO1 | 80.2 | 80.6 | <1 |
| NC(C(=O)NCOC(F)(F)F)C1CO1 | N=C(C(O)NCOC(F)(F)F)C1CO1 | 85.0 | 84.4 | <1 |
| NC(C(=O)NCOC(F)(F)F)C1CO1 | NC(=C1CO1)C(O)NCOC(F)(F)F | 138.6 | 137.0 | <1 |
| NC(C(=O)NCOc1ccccc1)c1cccs1 | NC(=C(O)NCOc1ccccc1)c1cccs1 | 80.4 | 79.5 | <1 |
| NC(C(=O)NCOc1ccccc1)c1cccs1 | NC(C(O)=NCOc1ccccc1)c1cccs1 | 57.6 | 58.3 | <1 |
| NC(C(=O)NCOc1ccccc1)c1cccs1 | N=C(c1cccs1)C(O)NCOc1ccccc1 | 76.7 | 75.7 | <1 |
| NC(C(=O)NCS)c1ccccc1 | NC(=C(O)NCS)c1ccccc1 | 78.4 | 79.4 | <1 |
| NC(C(=O)NCS)c1ccccc1 | NC(C(O)=NCS)c1ccccc1 | 62.9 | 62.6 | <1 |
| NC(C(=O)NCS)c1ccccc1 | N=C(c1ccccc1)C(O)NCS | 85.5 | 85.4 | <1 |
| NC(C(=O)NC[N+](=O)[O-])C(F)(F)F | NC(C(O)=NC=[N+]([O-])O)C(F)(F)F | 79.9 | 81.5 | <1 |
| NC(C(=O)NC[N+](=O)[O-])C(F)(F)F | NC(=C(O)NC[N+](=O)[O-])C(F)(F)F | 68.5 | 69.3 | <1 |
| NC(C(=O)NC[N+](=O)[O-])C(F)(F)F | N=C(C(O)NC[N+](=O)[O-])C(F)(F)F | 103.8 | 103.2 | <1 |
| NC(C(=O)NC[N+](=O)[O-])C(F)(F)F | NC(=C(O)NC=[N+]([O-])O)C(F)(F)F | 112.0 | 109.9 | <1 |
| NC(C(=O)NC[N+](=O)[O-])[N+](=O)[O-] | NC(C(=O)NC=[N+]([O-])O)=[N+]([O-])O | 63.9 | 62.7 | <1 |
| NC(C(=O)NC[N+](=O)[O-])[N+](=O)[O-] | NC(C(O)=NC[N+](=O)[O-])[N+](=O)[O-] | 57.9 | 58.4 | <1 |
| NC(C(=O)NC[N+](=O)[O-])[N+](=O)[O-] | NC(C(=O)NC[N+](=O)[O-])=[N+]([O-])O | 9.5 | 10.9 | 1 |
| NC(C(=O)NC[N+](=O)[O-])[N+](=O)[O-] | NC(C(=O)NC=[N+]([O-])O)[N+](=O)[O-] | 43.2 | 42.2 | <1 |
| NC(C(=O)NC[N+](=O)[O-])c1ccccc1 | N=C(c1ccccc1)C(O)NC[N+](=O)[O-] | 79.0 | 80.7 | <1 |
| NC(C(=O)NC[N+](=O)[O-])c1ccccc1 | N=C(c1ccccc1)C(O)NC=[N+]([O-])O | 124.7 | 123.4 | <1 |
| NC(C(=O)NC[N+](=O)[O-])c1ccccc1 | NC(=C(O)NC[N+](=O)[O-])c1ccccc1 | 73.7 | 74.3 | <1 |
| NC(C(=O)NC[N+](=O)[O-])c1ccccc1 | NC(C(O)=NC=[N+]([O-])O)c1ccccc1 | 86.4 | 88.6 | <1 |
| NC(C(=O)NCc1ccccc1)C(F)(F)F | NC(C(O)=NCc1ccccc1)C(F)(F)F | 60.4 | 60.3 | <1 |
| NC(C(=O)NCc1ccccc1)C(F)(F)F | N=C(C(O)NCc1ccccc1)C(F)(F)F | 106.7 | 106.3 | <1 |
| NC(C(=O)NCc1ccccc1)C(F)(F)F | NC(=C(O)NCc1ccccc1)C(F)(F)F | 76.3 | 77.4 | <1 |
| NC(C(=O)NCc1ccccc1)C(F)F | N=C(C(F)F)C(O)NCc1ccccc1 | 110.4 | 109.0 | <1 |
| NC(C(=O)NCc1ccccc1)C(F)F | NC(C(O)=NCc1ccccc1)C(F)F | 72.3 | 71.8 | <1 |
| NC(C(=O)NCc1ccccc1)C(F)F | NC(=C(O)NCc1ccccc1)C(F)F | 100.9 | 98.1 | <1 |
| NC(C(=O)NCc1ccccc1)C(F)F | NC(=C(F)F)C(O)NCc1ccccc1 | 154.3 | 152.5 | <1 |
| NC(C(=O)NCc1ccccc1)C1CC1 | N=C(C1CC1)C(O)NCc1ccccc1 | 75.4 | 75.5 | <1 |
| NC(C(=O)NCc1ccccc1)C1CC1 | NC(C(O)=NCc1ccccc1)C1CC1 | 49.8 | 49.1 | <1 |
| NC(C(=O)NCc1ccccc1)C1CC1 | NC(=C(O)NCc1ccccc1)C1CC1 | 98.9 | 97.8 | <1 |
| NC(C(=O)NCc1ccccc1)C1CC1 | NC(=C1CC1)C(O)NCc1ccccc1 | 141.0 | 137.3 | <1 |
| NC(C(=O)NCc1ccccc1)[N+](=O)[O-] | NC(C(O)=NCc1ccccc1)=[N+]([O-])O | 66.5 | 66.9 | <1 |
| NC(C(=O)NCc1ccccc1)[N+](=O)[O-] | NC(C(=O)NCc1ccccc1)=[N+]([O-])O | 16.6 | 17.5 | <1 |
| NC(C(=O)NCc1ccccc1)[N+](=O)[O-] | NC(=C(O)NCc1ccccc1)[N+](=O)[O-] | 36.1 | 36.8 | <1 |
| NC(C(=O)NCc1ccccc1)[N+](=O)[O-] | NC(C(O)=NCc1ccccc1)[N+](=O)[O-] | 66.5 | 65.5 | <1 |